## Conformers (computed, gas phase, atoms numbered as in the SMILES, hydrogens last, ±0.4 kJ/mol)

### CN[C@H]1CCC[C@H]2CC[C@H](C(C)(C)C)[C@@H]2CC1

| conformer | shape | ΔE (kJ/mol) |
| --- | --- | --- |
| 1 | C1-N2-C3-C4 164°; C9-C10-C11-C12 179° | 0.00 |
| 2 | C1-N2-C3-C4 173°; C9-C10-C11-C12 -56° | 3.47 |
| 3 | C1-N2-C3-C4 65°; C9-C10-C11-C12 -179° | 7.90 |
| 4 | C1-N2-C3-C4 166°; C9-C10-C11-C12 -55° | 8.22 |

### CN[C@H]1CCC[C@H]2CC[C@@H](C(C)(C)C)[C@@H]2CC1

| conformer | shape | ΔE (kJ/mol) |
| --- | --- | --- |
| 1 | C1-N2-C3-C4 166°; C9-C10-C11-C12 -64° | 0.00 |
| 2 | C1-N2-C3-C4 66°; C9-C10-C11-C12 57° | 2.24 |
| 3 | C1-N2-C3-C4 174°; C9-C10-C11-C12 57° | 2.94 |
| 4 | C1-N2-C3-C4 69°; C9-C10-C11-C12 175° | 7.64 |